Calculated positions (Å), a relaxed molecule. Atoms in no particular order

atom x y z
C1 1.056 -1.180 0.459
H2 1.846 -1.769 -3.086
H3 -1.564 2.412 3.635
H4 2.190 -2.777 -1.665
H5 -0.508 -0.968 -3.401
H6 -1.118 -1.466 0.423
H7 -1.053 -2.652 -3.281
H8 -1.699 1.024 0.205
H9 0.815 1.157 1.924
H10 1.791 -0.487 0.839
H11 -1.706 -1.434 -2.177
C12 -0.770 3.074 3.288
H13 -1.053 4.100 3.524
C14 -0.101 1.503 1.454
C15 -0.362 -0.701 0.292
H16 0.231 3.604 1.465
C17 0.509 -0.937 -0.914
C18 -0.535 2.895 1.791
C19 -0.811 -1.762 -2.702
C20 -0.772 0.674 0.653
H21 0.131 2.836 3.852
H22 1.211 -3.423 -2.989
N23 0.229 -2.074 -1.736
C24 1.433 -2.531 -2.407
H25 1.192 -2.212 0.746
H26 -1.444 3.135 1.236
H27 0.859 -0.039 -1.427

SMILES: CC/C=C/[C@@H]1C[C@H]1N(C)C